**Reaction enthalpies from bond strengths (computed, isolated molecules, 298.15 K, bond dissociation enthalpies in kJ/mol, from a machine-learned potential, ±2 kJ/mol)**

CN(C)c1coc(S(C)(=O)=O)n1 + [H][H] (hydrogen) → CS(=O)(=O)c1ncco1 + CNC (dimethylamine)
Broken: C-N in CN(C)c1coc(S(C)(=O)=O)n1 438, H-H in [H][H] (hydrogen) 435
Formed: C-H in CS(=O)(=O)c1ncco1 502, N-H in CNC (dimethylamine) 393
ΔH = 873 - 895 = -22 kJ/mol

C1CS1 + BrBr (bromine) → BrC1CS1 + Br (hydrogen bromide)
Broken: C-H in C1CS1 425, Br-Br in BrBr (bromine) 192
Formed: C-Br in BrC1CS1 289, H-Br in Br (hydrogen bromide) 365
ΔH = 617 - 654 = -37 kJ/mol

FC(F)(F)C1COOC1 + F (hydrogen fluoride) → FC1COOC1 + FC(F)F (fluoroform)
Broken: C-C in FC(F)(F)C1COOC1 414, F-H in F (hydrogen fluoride) 570
Formed: C-F in FC1COOC1 473, C-H in FC(F)F (fluoroform) 446
ΔH = 984 - 919 = 65 kJ/mol

c1nsc2c1CCN2 + ClCl (chlorine) → Cl (hydrogen chloride) + ClC1Cc2cnsc2N1
Broken: H-C in c1nsc2c1CCN2 382, Cl-Cl in ClCl (chlorine) 242
Formed: H-Cl in Cl (hydrogen chloride) 431, C-Cl in ClC1Cc2cnsc2N1 332
ΔH = 624 - 763 = -139 kJ/mol

COC(=O)C1COC(O)C1 + O (water) → O=C(O)C1COC(O)C1 + CO (methanol)
Broken: C-O in COC(=O)C1COC(O)C1 423, O-H in O (water) 496
Formed: C-O in O=C(O)C1COC(O)C1 459, O-H in CO (methanol) 438
ΔH = 919 - 897 = 22 kJ/mol